**Computed electron affinities of radicals (gas phase, 298.15 K, ±0.02 eV)**

radical: anion, electron affinity (eV)
- CS[C](N)C(=O)NCC1CC1: CS[C-](N)C(=O)NCC1CC1, 1.259
- CS[C](C)C(=O)O: CS[C-](C)C(=O)O, 1.794
- CC(=O)[C](O)CC#N: CC(=O)[C-](O)CC#N, 1.882
- [CH2]C(=O)NCC#CC[N+](=O)[O-]: [CH2-]C(=O)NCC#CC[N+](=O)[O-], 1.918
- CC(C)C(O)(O)Cc1ccc([NH])cc1: CC(C)C(O)(O)Cc1ccc([NH-])cc1, 1.959
- CC(=O)C(O)[CH]C#N: CC(=O)C(O)[CH-]C#N, 2.108
- CSCC=Cc1cccc([O])c1: CSCC=Cc1cccc([O-])c1, 2.471
- [CH2]S(=O)(=O)C=C=CSC: [CH2-]S(=O)(=O)C=C=CSC, 2.523
- CC(C)C([O])(O)Cc1ccc(N)cc1: CC(C)C([O-])(O)Cc1ccc(N)cc1, 2.647
- [CH2]C(=O)C(O)CC#N: [CH2-]C(=O)C(O)CC#N, 2.741
- CC(=O)C([O])CC#N: CC(=O)C([O-])CC#N, 2.966
- CSC(N)C(=O)[N]CC1CC1: CSC(N)C(=O)[N-]CC1CC1, 2.991
- CC(=O)[N]CC#CC[N+](=O)[O-]: CC(=O)[N-]CC#CC[N+](=O)[O-], 3.193
- CSC(C)C([O])=O: CSC(C)C(=O)[O-], 3.440